Geometry (calculated, gas phase, Å, at the energy minimum)

21
C6H11NO2S
H -0.44 0.47 2.14
H -1.02 -1.01 1.40
H 1.66 1.32 1.60
H 0.24 -2.23 -0.02
H 1.84 1.15 -0.16
C -0.44 -0.11 1.21
C 1.87 0.62 0.79
H 2.87 0.21 0.95
N 0.90 -0.46 0.84
H 2.04 -2.76 -2.98
H 2.91 -1.02 -0.94
H -2.76 2.71 -0.51
H -3.28 1.22 -1.30
S 2.22 -3.24 -1.73
C 2.09 -1.71 -0.86
O -0.72 1.09 -0.88
C -1.18 0.71 0.17
C -3.21 1.74 -0.35
C 1.05 -1.50 -0.04
H -4.19 1.84 0.11
O -2.43 0.97 0.57
SMILES: COC(=O)CN(C)/C=C/S

21
C6H11NO2S
H -1.54 -0.39 1.01
H 0.78 -0.19 -2.29
H -2.41 1.54 -1.38
H 1.68 0.49 3.98
H -1.59 -2.24 -0.47
C -0.30 1.61 -2.27
H -1.10 -2.05 -2.15
C -0.78 0.10 0.40
C 1.83 0.09 2.98
H 2.61 0.64 2.47
O 1.53 -0.62 0.48
H 0.39 2.10 -2.94
O 0.57 0.26 2.31
C -0.07 0.35 -1.88
N -0.90 -0.35 -0.97
C -0.85 -1.79 -1.12
H 2.10 -0.96 3.02
S -1.67 2.59 -1.79
H -0.98 1.18 0.46
H 0.13 -2.21 -0.88
C 0.57 -0.14 1.03
SMILES: COC(=O)CN(C)/C=C\S

29
C10H15ClN2O
H 0.20 0.21 2.48
C 0.66 -2.23 1.22
H 0.96 0.81 -0.42
C 1.22 -1.22 0.21
N -3.02 2.98 -1.56
H 0.90 -1.94 2.25
H 1.71 0.98 1.97
H 2.96 -0.77 1.46
C -2.90 0.73 -0.75
C 0.55 0.15 0.35
O -0.86 -0.05 0.06
C -1.74 3.05 -1.24
H 3.14 -0.30 -0.24
C -1.55 0.96 -0.46
C 2.72 -1.05 0.43
N -0.96 2.12 -0.70
C 0.99 -1.74 -1.20
H -0.07 -1.90 -1.40
H 1.37 -1.03 -1.94
H 3.23 -2.00 0.23
Cl -0.96 4.56 -1.56
H -0.42 -2.32 1.13
H -4.63 1.70 -1.55
H 1.11 -3.21 1.04
H 0.17 1.79 1.68
H -3.36 -0.22 -0.54
H 1.50 -2.69 -1.34
C 0.67 0.82 1.71
C -3.59 1.79 -1.30
SMILES: C[C@H](Oc1ccnc(Cl)n1)C(C)(C)C